# Heats of reaction (calculated, isolated molecules, 298.15 K, ±0.02 eV)

reaction,reaction enthalpy (eV),Gibbs energy of reaction (eV)
C#CCCOOC + C ⇌ C#CC + CCOOC,0.081,0.021
C#CCCOOC + [H][H] ⇌ C=CCCOOC,-1.733,-1.347
C#CCCOOC + C ⇌ C#CCC + COOC,0.236,0.162
C#CCCOOC + ClCl ⇌ C#CCCOOCCl + Cl,-1.361,-1.323